Bond lengths and angles of COB(O)/C(=C/[Si](C)(C)CBr)c1nnn(/C(=N/O)SC)n1, computed (gas phase, atoms numbered as in the SMILES, hydrogens last)

bond: length (Å)
C1-O2: 1.423
O2-B3: 1.355
B3-O4: 1.358
B3-C5: 1.583
C5=C6: 1.352
C6-Si7: 1.885
Si7-C8: 1.864
Si7-C9: 1.864
Si7-C10: 1.881
C10-Br11: 1.958
C5-C12: 1.463
C12:N13: 1.363
N13:N14: 1.303
N14:N15: 1.325
N15-C16: 1.419
C16=N17: 1.279
N17-O18: 1.386
C16-S19: 1.742
S19-C20: 1.805
N15:N21: 1.328
N21:C12: 1.328
C1-H22: 1.088
C1-H23: 1.088
C1-H24: 1.086
O4-H25: 0.967
C6-H26: 1.089
C8-H27: 1.091
C8-H28: 1.091
C8-H29: 1.090
C9-H30: 1.091
C9-H31: 1.089
C9-H32: 1.091
C10-H33: 1.087
C10-H34: 1.085
O18-H35: 0.961
C20-H36: 1.087
C20-H37: 1.084
C20-H38: 1.086

angle: value (degrees)
C1-O2-B3: 118.9
O2-B3-O4: 119.9
O2-B3-C5: 116.9
O4-B3-C5: 123.2
B3-C5-C6: 120.7
B3-C5-C12: 118.3
C6-C5-C12: 120.9
C5-C6-Si7: 132.3
C6-Si7-C8: 105.1
C6-Si7-C9: 113.2
C6-Si7-C10: 108.9
C8-Si7-C9: 110.1
C8-Si7-C10: 108.5
C9-Si7-C10: 110.9